Calculated positions (Å) and forces (kcal/mol/Å, ±0.2), a distorted molecule. Atoms in the order of the SMILES, hydrogens last

S=C(Cc1cccs1)OCc1ccc(Cl)cc1

Energy above the relaxed shape: 53.4 kcal/mol

{"atoms": ["S", "C", "C", "C", "C", "C", "C", "S", "O", "C", "C", "C", "C", "C", "Cl", "C", "C", "H", "H", "H", "H", "H", "H", "H", "H", "H", "H", "H"],
 "positions": [[2.928, -0.297, -1.01], [2.099, -0.823, 0.401], [2.354, -0.223, 1.626], [1.163, 0.546, 2.077], [0.827, 1.818, 1.609], [-0.419, 2.281, 2.063], [-0.89, 1.339, 3.059], [0.073, -0.014, 3.307], [1.268, -1.78, 0.53], [0.64, -2.298, -0.694], [-0.364, -1.247, -1.311], [-1.178, -0.514, -0.427], [-2.013, 0.433, -1.046], [-2.16, 0.7, -2.392], [-3.212, 1.808, -3.039], [-1.395, -0.138, -3.176], [-0.483, -0.951, -2.663], [2.512, -1.088, 2.356], [3.35, 0.396, 1.659], [1.435, 2.268, 0.705], [-0.857, 3.154, 1.717], [-1.829, 1.52, 3.59], [1.307, -2.541, -1.461], [0.096, -3.111, -0.46], [-1.115, -0.67, 0.568], [-2.747, 1.006, -0.322], [-1.344, 0.074, -4.241], [0.19, -1.541, -3.325]],
 "forces": [[-32.6, -20.2, 34.8], [63.2, 23.2, -121.8], [70.1, 24.8, 116.3], [3.8, 34.5, 8.6], [30.8, -17.1, -57.5], [18.1, -86.0, 61.7], [-29.9, 71.8, -31.7], [12.5, 11.0, -23.5], [-54.8, -54.1, -36.2], [-14.1, 96.4, -23.2], [9.5, 3.2, 50.2], [5.0, 7.7, -117.0], [-65.6, 43.9, 87.2], [30.5, -52.4, 30.8], [-22.3, 24.8, -9.5], [-14.4, 58.4, -63.6], [66.6, -85.7, 10.0], [-1.7, 24.2, -14.1], [-48.8, -24.3, -6.3], [-29.1, -18.9, 48.6], [-23.9, 30.8, -3.7], [11.1, -9.8, -0.6], [37.3, -6.4, -15.9], [-35.5, -62.4, 33.1], [-3.3, -3.8, 71.1], [37.4, -22.3, -33.5], [-6.5, -6.9, -0.1], [-13.4, 15.8, 5.9]]}